# Bond lengths and angles, calculated (isolated molecules, atoms numbered as in the SMILES, hydrogens last)

## C[C@@]12CC[C@@H](CN)[C@H](CCO)[C@]1(C#N)SCNC2

| bond | length (Å) |
| --- | --- |
| C1-C2 | 1.533 |
| C2-C3 | 1.528 |
| C3-C4 | 1.520 |
| C4-C5 | 1.529 |
| C5-C6 | 1.526 |
| C6-N7 | 1.470 |
| C5-C8 | 1.539 |
| C8-C9 | 1.536 |
| C9-C10 | 1.536 |
| C10-O11 | 1.411 |
| C8-C12 | 1.558 |
| C12-C13 | 1.470 |
| C13#N14 | 1.158 |
| C12-S15 | 1.840 |
| S15-C16 | 1.802 |
| C16-N17 | 1.447 |
| N17-C18 | 1.456 |
| C12-C2 | 1.563 |
| C18-C2 | 1.536 |

| angle | value (degrees) |
| --- | --- |
| C1-C2-C3 | 110.6 |
| C1-C2-C12 | 110.2 |
| C1-C2-C18 | 106.0 |
| C3-C2-C12 | 109.1 |
| C3-C2-C18 | 110.0 |
| C12-C2-C18 | 110.9 |
| C2-C3-C4 | 112.5 |
| C3-C4-C5 | 112.2 |
| C4-C5-C6 | 109.9 |
| C4-C5-C8 | 111.2 |
| C6-C5-C8 | 113.9 |
| C5-C6-N7 | 112.4 |
| C5-C8-C9 | 115.0 |
| C5-C8-C12 | 109.9 |

## C[C@@]12CC[C@@H](OCCOC(F)(F)F)[C@@H]1C2

| bond | length (Å) |
| --- | --- |
| C1-C2 | 1.501 |
| C2-C3 | 1.517 |
| C3-C4 | 1.535 |
| C4-C5 | 1.527 |
| C5-O6 | 1.425 |
| O6-C7 | 1.404 |
| C7-C8 | 1.502 |
| C8-O9 | 1.437 |
| O9-C10 | 1.334 |
| C10-F11 | 1.339 |
| C10-F12 | 1.320 |
| C10-F13 | 1.341 |
| C5-C14 | 1.511 |
| C14-C15 | 1.510 |
| C14-C2 | 1.508 |
| C15-C2 | 1.503 |

| angle | value (degrees) |
| --- | --- |
| C1-C2-C3 | 118.7 |
| C1-C2-C14 | 122.1 |
| C1-C2-C15 | 119.7 |
| C3-C2-C14 | 107.0 |
| C3-C2-C15 | 115.4 |
| C14-C2-C15 | 60.2 |
| C2-C3-C4 | 105.0 |
| C3-C4-C5 | 104.9 |
| C4-C5-O6 | 106.9 |
| C4-C5-C14 | 104.5 |
| O6-C5-C14 | 111.1 |
| C5-O6-C7 | 113.5 |
| O6-C7-C8 | 108.5 |
| C7-C8-O9 | 107.5 |

## C[C@@]12CC[C@H](OCCOC(F)(F)F)[C@@H]1C2

| bond | length (Å) |
| --- | --- |
| C1-C2 | 1.501 |
| C2-C3 | 1.518 |
| C3-C4 | 1.531 |
| C4-C5 | 1.531 |
| C5-O6 | 1.419 |
| O6-C7 | 1.404 |
| C7-C8 | 1.501 |
| C8-O9 | 1.437 |
| O9-C10 | 1.334 |
| C10-F11 | 1.321 |
| C10-F12 | 1.342 |
| C10-F13 | 1.339 |
| C5-C14 | 1.513 |
| C14-C15 | 1.508 |
| C14-C2 | 1.509 |
| C15-C2 | 1.500 |

| angle | value (degrees) |
| --- | --- |
| C1-C2-C3 | 118.2 |
| C1-C2-C14 | 121.9 |
| C1-C2-C15 | 119.6 |
| C3-C2-C14 | 107.5 |
| C3-C2-C15 | 116.0 |
| C14-C2-C15 | 60.1 |
| C2-C3-C4 | 105.2 |
| C3-C4-C5 | 105.6 |
| C4-C5-O6 | 107.8 |
| C4-C5-C14 | 105.2 |
| O6-C5-C14 | 115.2 |
| C5-O6-C7 | 113.0 |
| O6-C7-C8 | 108.6 |
| C7-C8-O9 | 107.5 |

## C[C@@]12CC[C@@H](Oc3ccccc3)C[C@@H]1CS[C@@H](Cl)C2

| bond | length (Å) |
| --- | --- |
| C1-C2 | 1.532 |
| C2-C3 | 1.540 |
| C3-C4 | 1.524 |
| C4-C5 | 1.514 |
| C5-O6 | 1.425 |
| O6-C7 | 1.362 |
| C7:C8 | 1.393 |
| C8:C9 | 1.394 |
| C9:C10 | 1.386 |
| C10:C11 | 1.394 |
| C11:C12 | 1.385 |
| C5-C13 | 1.521 |
| C13-C14 | 1.534 |
| C14-C15 | 1.527 |
| C15-S16 | 1.815 |
| S16-C17 | 1.796 |
| C17-Cl18 | 1.814 |
| C17-C19 | 1.519 |
| C14-C2 | 1.546 |
| C19-C2 | 1.548 |
| C12:C7 | 1.396 |

| angle | value (degrees) |
| --- | --- |
| C1-C2-C3 | 109.3 |
| C1-C2-C14 | 109.7 |
| C1-C2-C19 | 109.5 |
| C3-C2-C14 | 110.1 |
| C3-C2-C19 | 106.9 |
| C14-C2-C19 | 111.1 |
| C2-C3-C4 | 114.1 |
| C3-C4-C5 | 109.5 |
| C4-C5-O6 | 107.0 |
| C4-C5-C13 | 110.1 |
| O6-C5-C13 | 110.8 |
| C5-O6-C7 | 118.9 |
| O6-C7-C8 | 125.0 |
| O6-C7-C12 | 115.2 |

## C[C@@]12CC[C@@H](Oc3ccccc3)C[C@@H]1CS[C@H](Cl)C2

| bond | length (Å) |
| --- | --- |
| C1-C2 | 1.534 |
| C2-C3 | 1.539 |
| C3-C4 | 1.527 |
| C4-C5 | 1.520 |
| C5-O6 | 1.425 |
| O6-C7 | 1.362 |
| C7:C8 | 1.393 |
| C8:C9 | 1.395 |
| C9:C10 | 1.386 |
| C10:C11 | 1.394 |
| C11:C12 | 1.385 |
| C5-C13 | 1.518 |
| C13-C14 | 1.534 |
| C14-C15 | 1.528 |
| C15-S16 | 1.801 |
| S16-C17 | 1.786 |
| C17-Cl18 | 1.812 |
| C17-C19 | 1.523 |
| C14-C2 | 1.545 |
| C19-C2 | 1.542 |
| C12:C7 | 1.396 |

| angle | value (degrees) |
| --- | --- |
| C1-C2-C3 | 109.2 |
| C1-C2-C14 | 109.4 |
| C1-C2-C19 | 104.8 |
| C3-C2-C14 | 110.0 |
| C3-C2-C19 | 111.5 |
| C14-C2-C19 | 111.7 |
| C2-C3-C4 | 113.1 |
| C3-C4-C5 | 110.4 |
| C4-C5-O6 | 111.6 |
| C4-C5-C13 | 110.6 |
| O6-C5-C13 | 105.7 |
| C5-O6-C7 | 119.1 |
| O6-C7-C8 | 125.1 |
| O6-C7-C12 | 115.1 |

## C[C@@]12CC[C@@H](Oc3ccccc3)C[C@H]1CS[C@@H](Cl)C2

| bond | length (Å) |
| --- | --- |
| C1-C2 | 1.532 |
| C2-C3 | 1.538 |
| C3-C4 | 1.526 |
| C4-C5 | 1.517 |
| C5-O6 | 1.424 |
| O6-C7 | 1.362 |
| C7:C8 | 1.393 |
| C8:C9 | 1.395 |
| C9:C10 | 1.386 |
| C10:C11 | 1.394 |
| C11:C12 | 1.385 |
| C5-C13 | 1.522 |
| C13-C14 | 1.528 |
| C14-C15 | 1.522 |
| C15-S16 | 1.806 |
| S16-C17 | 1.789 |
| C17-Cl18 | 1.811 |
| C17-C19 | 1.525 |
| C14-C2 | 1.542 |
| C19-C2 | 1.537 |
| C12:C7 | 1.397 |

| angle | value (degrees) |
| --- | --- |
| C1-C2-C3 | 109.0 |
| C1-C2-C14 | 112.5 |
| C1-C2-C19 | 111.2 |
| C3-C2-C14 | 107.5 |
| C3-C2-C19 | 106.8 |
| C14-C2-C19 | 109.7 |
| C2-C3-C4 | 113.5 |
| C3-C4-C5 | 110.9 |
| C4-C5-O6 | 106.4 |
| C4-C5-C13 | 111.3 |
| O6-C5-C13 | 111.5 |
| C5-O6-C7 | 119.2 |
| O6-C7-C8 | 125.2 |
| O6-C7-C12 | 115.1 |